**Reaction energies, calculated (isolated molecules, 298.15 K, machine-learned potential, ±3 kJ/mol)**

reaction: type; reaction enthalpy (kJ/mol); Gibbs energy of reaction (kJ/mol)
- CCC=NC(C)=O + methane, C ⇌ C=NC(C)=O + propane, CCC: exchange of groups with methane; 40.7; 35.0
- NC(=O)c1ccnc(S)c1 + water, O ⇌ ammonia, N + O=C(O)c1ccnc(S)c1: hydrolysis of the C(=O)-N bond; 2.3; 3.1
- CC(=O)OCOC(=O)NCCc1ccccc1 + chlorine, ClCl ⇌ CC(=O)OCOC(=O)NCCc1cccc(Cl)c1 + hydrogen chloride, Cl: chlorination of the aromatic ring; -121.2; -118.4